# Calculated geometry (isolated molecules, Å, at the energy minimum)

21
C6H11NO2S
O 0.1990 -2.0137 -0.7076
H 1.1187 2.4950 1.7390
C -0.1719 1.2230 -0.3619
O -0.2833 -1.2678 1.6049
C 1.2301 1.0883 0.1271
H -1.4288 1.0735 -2.1892
S -0.6774 -1.3897 0.2372
H 0.8505 0.8176 2.2119
C 2.2247 0.7056 -0.6738
H 2.4867 1.3796 1.8381
H 3.2347 0.6295 -0.2964
N -1.1695 0.1175 -0.2771
H -2.5992 -2.1855 -0.8492
H -0.6467 2.1511 -0.0645
C -2.2264 -2.2213 0.1702
C -0.6805 0.5780 -1.5882
H 2.0608 0.4440 -1.7085
H -0.0177 -0.1041 -2.1021
H -2.9109 -1.7380 0.8590
H -2.0310 -3.2485 0.4677
C 1.4382 1.4659 1.5635
SMILES: C=C(C)[C@H]1C[N@@]1S(C)(=O)=O

25
C10H11NO3
H -2.1725 -2.4240 0.6299
C 3.6032 0.2647 -1.0049
C -4.0481 -1.4985 0.2053
C 1.6707 0.6387 0.3768
C 3.0038 0.2546 0.2444
C 2.8798 0.6536 -2.1304
H -4.5107 -0.5809 -0.1885
C -1.9157 -0.2521 0.4515
O -2.2655 0.7900 -0.0735
H 3.3469 0.6595 -3.1042
N -0.9668 -0.3215 1.4220
H 4.6382 -0.0319 -1.1003
H -0.1018 1.3231 -0.6582
H -0.5756 1.6877 1.3383
O -4.7020 -2.3756 0.7106
C 1.5535 1.0328 -1.9862
H -0.7313 -1.2211 1.8023
H -2.3198 -1.7203 -0.9945
H 0.9802 1.3384 -2.8501
C -2.5444 -1.5729 0.0643
C 0.9344 1.0283 -0.7362
C -0.1950 0.8117 1.8594
H -0.2951 0.9454 2.9325
H 3.5491 -0.0424 1.1287
O 1.1845 0.6128 1.6611
SMILES: O=CCC(=O)NCOc1ccccc1